# Proton affinities of CC(C)(C)CN=CCCN, calculated (gas phase, 298.15 K, ±0.5 kcal/mol)

ion formed: atom | proton affinity (kcal/mol)
CC(C)(C)C[NH+]=CCCN: N | 237.5
CC(C)(C)CN=CCC[NH3+]: N | 233.1